Geometry (computed, gas phase, Å, at the energy minimum):

C[C@@H](c1cnncn1)[C@@H]1CO[C@@H]2CCCCN[C@H]12, C13H20N4O:

Rotational constants (GHz): 0.637, 0.374, 0.317

38
C[C@@H](c1cnncn1)[C@@H]1CO[C@@H]2CCCCN[C@H]12
C -2.6580 -1.1928 1.6980
H -1.6390 -2.9152 2.4374
C -0.1929 0.8717 1.0827
C 0.7505 0.0606 -1.9526
N 1.9721 -0.2687 -2.3436
C 0.5414 -0.4266 1.5254
H -3.5059 -1.3718 2.3634
C -0.1834 -1.7464 1.3846
H 0.8306 -0.2988 2.5777
H -3.4907 0.6831 1.1171
H -0.5467 1.6606 -1.5541
H -1.1971 -1.4395 3.2641
C 0.8083 1.5545 0.1179
H -2.8974 -1.6570 0.7385
C 0.5102 1.4407 -1.3960
N 1.1488 -2.4280 -2.9489
H -1.7929 1.5356 0.0708
C 2.1098 0.8614 0.5110
H -1.2960 -0.6290 -1.7939
C -0.2884 -0.8709 -2.0995
H 1.0742 3.4802 -1.8165
C 2.1017 -1.5180 -2.8082
H 0.8535 2.6223 0.3407
H 3.0910 -1.8290 -3.1136
C -1.4170 -1.8597 2.2767
H 1.1431 2.4170 -3.2273
C 1.3337 2.4783 -2.1569
H 2.8687 0.8666 -0.2670
H 2.5215 1.3061 1.4251
H -0.2787 1.5131 1.9715
H -2.3448 0.8016 2.4509
H 0.5374 -2.5213 1.6488
H 2.3990 2.3205 -2.0036
N -0.0937 -2.0819 -2.5944
O 1.7311 -0.4820 0.7443
N -1.5111 0.6640 0.5008
H -0.4566 -1.9080 0.3418
C -2.5363 0.3067 1.4867

C[C@@H](c1cnnn1C=O)C1CC1, C8H11N3O:

Rotational constants (GHz): 1.450, 0.730, 0.567

23
C[C@@H](c1cnnn1C=O)C1CC1
N -2.7811 -1.4884 1.0773
N -1.4128 -1.4465 1.0356
H 0.1094 2.0809 -0.6091
H 0.9950 -0.8235 -0.1725
H 2.5707 0.4599 -1.5177
C -0.9781 -0.3239 0.3766
H 0.0318 1.4230 -3.0182
H -1.4299 -3.2634 1.9979
C 1.8135 1.2090 -1.6992
C -2.1440 0.2989 0.0326
C 0.4548 0.0596 0.1773
N -3.2133 -0.4388 0.4789
C 0.5619 1.1336 -0.8761
H -2.2876 1.2149 -0.5097
O 0.4685 -2.6476 1.5687
H 0.4218 -0.2946 -2.5596
H 2.1283 0.7889 1.3213
C 0.5222 0.7555 -2.3268
C 1.0868 0.5213 1.4923
C -0.7259 -2.5388 1.5773
H 2.1919 2.1837 -1.9647
H 1.0527 -0.2625 2.2454
H 0.5634 1.3988 1.8727

C[C@@H](c1cnnnc1)c1ccnc2ccc3cncnc3c12, C16H12N6:

Rotational constants (GHz): 0.392, 0.291, 0.202

34
C[C@@H](c1cnnnc1)c1ccnc2ccc3cncnc3c12
C -0.0154 1.1456 0.3480
H -2.9970 3.2174 -0.8651
H -3.2598 0.7971 -0.5670
C 2.3557 1.3073 1.0423
H -0.9439 -0.3644 -2.5055
H -2.9177 -2.5662 0.3637
C 0.0214 2.5480 0.1358
C -0.0667 -2.9934 -0.6545
H 2.3972 -2.3739 1.7215
C -2.3015 1.2432 -0.3522
C -0.6623 -1.7618 -0.8794
C 1.2147 3.3083 0.3705
H 4.4147 1.2002 1.6746
C -2.8806 -1.4946 0.1739
C 2.3484 2.7133 0.8036
C -1.4209 -1.0334 0.2027
H -3.4654 -0.9902 0.9418
C 2.3834 -1.3098 1.5239
N 1.2455 -0.8045 1.0936
N 0.6278 -3.1849 -2.8352
N 0.0914 -2.0185 -3.1293
C -2.1564 2.6261 -0.5234
C -0.5406 -1.3153 -2.1804
H 3.2525 3.2807 0.9788
C -1.2434 0.4686 0.0771
N -1.0367 3.2759 -0.2971
N 3.5393 -0.6558 1.7457
H -0.0742 -3.4524 0.3264
H 1.1542 4.3697 0.1814
H -0.9828 -1.3428 1.1491
C 1.2048 0.5227 0.8329
N 0.5580 -3.6818 -1.6060
H -3.3459 -1.3196 -0.7956
C 3.5025 0.6392 1.5032

C[C@@H](c1cnno1)[C@@H]1CC[C@H](OC(F)F)[C@@H]([Si](C)(C)C)N1, C13H23F2N3O2Si:

Rotational constants (GHz): 0.433, 0.187, 0.155

44
C[C@@H](c1cnno1)[C@@H]1CC[C@H](OC(F)F)[C@@H]([Si](C)(C)C)N1
H -1.6896 -2.7065 -2.3334
H -1.3796 -2.4869 -0.1596
C 0.1250 -1.5343 -2.3170
H -0.2516 3.3616 2.3193
C 0.5412 2.6725 2.6136
H -1.2254 -2.0846 -3.9131
H 2.2728 3.1928 -0.0827
H -0.6791 0.5503 -4.4667
C 2.4559 0.4802 1.7573
C -0.9895 -0.5157 1.7638
H 1.4034 3.2652 2.9232
H 1.2053 -0.9453 -0.5755
N 2.3926 0.9070 -3.7833
C -3.1855 -0.3613 2.6172
N 1.3568 1.2341 -4.4045
H -0.8141 -0.1602 2.7795
Si 0.9968 1.5205 1.2141
C -0.2422 -1.8186 1.5348
H -1.9393 -1.0053 -2.6989
H -0.6451 -2.5781 2.2040
H 3.2985 1.1399 1.9764
H 0.2547 -3.1590 -0.0827
F -2.8498 -0.9001 3.8229
H 2.2417 -0.0851 2.6655
C 0.7615 -0.4504 -3.1196
C 0.1502 -1.1409 -0.8283
F -3.0573 0.9843 2.7874
C -1.2685 -1.8482 -2.8508
O 2.0582 -0.1965 -2.9214
H -0.4271 0.7637 -1.2560
H 1.8282 1.8403 -1.1112
H 0.1897 2.1207 3.4875
H -4.2229 -0.5955 2.4030
H -1.3704 1.3386 0.8421
N -0.6879 0.0300 -0.6071
H 0.8054 -1.6658 1.7997
H 2.7798 -0.2205 0.9875
O -2.4074 -0.8207 1.6299
H 0.7599 -2.4193 -2.4155
C 1.4695 2.4904 -0.3107
C 0.2986 0.4316 -4.0412
C -0.6003 0.5631 0.7662
C -0.3409 -2.2585 0.0793
H 0.6278 3.0701 -0.6950

C[C@@H](c1cnoc1)[C@@]1(C(F)F)C[C@H]1B(O)OC(=O)NC(C)(C)C, C14H21BF2N2O4:

Rotational constants (GHz): 0.423, 0.154, 0.141

44
C[C@@H](c1cnoc1)[C@@]1(C(F)F)C[C@H]1B(O)OC(=O)NC(C)(C)C
C -2.0656 -0.3647 0.6189
C -0.7366 1.9511 3.0114
C 0.6887 -0.9188 -1.4934
C -3.3808 1.2149 1.2992
C 0.4168 -3.9380 -0.9865
H -0.1269 -3.8498 -0.0459
H -1.5796 2.5717 3.3077
C -1.2075 4.1658 0.9627
C 2.4922 -3.2735 -2.2349
H 1.2541 4.1442 0.1054
H -0.2207 -3.5942 -1.7970
H -0.7470 0.2690 -3.0171
O 0.6326 0.3435 -0.9926
F -0.8009 4.6921 2.1528
H 2.0183 -3.4792 1.1814
H 0.0727 0.9778 1.3000
H 3.4867 -3.0127 0.2988
H -3.8187 2.1187 1.6845
H -0.5853 3.5256 -1.4505
C -0.4933 2.8855 0.6501
O -3.3354 -0.7678 0.4686
H 1.8355 -1.2603 0.1078
C 0.8914 3.1268 0.1404
H -1.3126 -1.0797 0.3333
H 3.4138 -2.6934 -2.1893
C -0.1929 2.7248 -0.8353
N 1.4037 -1.7125 -0.6787
H 1.6365 2.3832 0.3827
H 0.6521 -4.9893 -1.1495
C -0.7601 1.6502 1.5105
C 1.7090 -3.1292 -0.9336
N -4.1727 0.2526 0.9091
H 0.1779 2.4737 3.2870
H -1.0340 4.9215 0.1962
C 2.5613 -3.5876 0.2418
F -2.5524 3.9843 1.0715
H 1.9005 -2.9289 -3.0794
B -0.1748 1.3488 -1.5553
H -0.7915 1.0170 3.5681
O 0.1444 -1.2686 -2.5245
O -0.8711 1.1736 -2.6873
H 2.8218 -4.6368 0.1190
C -2.0005 0.8884 1.1354
H 2.7510 -4.3199 -2.3937

C[C@@H](c1cnoc1)[C@]1(C(F)F)C[C@H]1B(O)OC(=O)NC(C)(C)C, C14H21BF2N2O4:

Rotational constants (GHz): 0.376, 0.131, 0.109

44
C[C@@H](c1cnoc1)[C@]1(C(F)F)C[C@H]1B(O)OC(=O)NC(C)(C)C
C 4.2351 1.0235 1.6226
O 0.0656 -2.0322 -1.5422
H 2.7555 -2.3511 -1.0470
C 2.4073 1.3822 2.7241
F 1.9682 -3.8483 1.8004
O -0.5573 0.1955 -0.8718
H 3.8690 -2.9516 2.7393
H -3.4419 3.7129 -1.6404
H -4.7632 0.5958 -0.0762
H 1.4850 1.4266 3.2768
C 2.8150 -1.1128 2.2516
H -4.8492 1.7876 -3.6133
C 3.1212 0.3526 2.2066
H 3.8301 -1.0526 -0.3504
H 4.8262 -1.8005 1.8134
H -5.1426 3.2503 -1.5514
C -1.7712 0.1546 -1.4813
H 5.0830 0.6063 1.1043
O -2.1769 -0.7978 -2.1274
H -5.7943 0.8028 -1.4977
N -2.4415 1.2955 -1.2687
H 2.0826 -1.2593 3.0487
C 1.6520 -0.6674 -0.0995
C -4.7842 0.5655 -1.1653
H 0.9035 -3.2459 0.2319
C 1.2967 -2.8471 1.1627
C 2.1599 -1.6384 0.9658
H -4.5370 -0.4406 -1.4946
C -3.8413 1.5560 -3.2704
O 3.0058 2.5591 2.4824
F 0.2369 -2.5350 1.9694
N 4.1779 2.3209 1.7749
C 2.8651 -1.5383 -0.3428
H -0.8116 -1.9633 -1.9599
C 4.0829 -1.8962 2.6056
H -3.1574 2.2990 -3.6797
H -4.0998 3.0119 -0.1485
H 4.5174 -1.5060 3.5250
H -3.5628 0.5748 -3.6465
H -1.9726 1.9792 -0.7015
C -3.8030 1.5797 -1.7456
H 1.8719 0.3641 0.1397
B 0.3316 -0.8876 -0.8853
C -4.1375 2.9758 -1.2379